Isomers, calculated (isolated molecules, 298.15 K, ±2 kJ/mol)

**C5H7NO2S**

isomer: relative enthalpy (kJ/mol)
N#C[C@@](O)(CS)[C@@H]1CO1: 168.5
CSC[C@@](O)(C#N)C=O: 93.7
CS[C@@](O)(C#N)CC=O: 87.0
CC(=O)CC(=S)C(N)=O: 0.0

**C9H10N2O2**

N#CC[C@@H](O)[C@@H](O)c1ccncc1: 60.8
NC(=O)/C=C\[C@@H](O)c1ccncc1: 36.5
N#CCCC(O)(O)c1ccncc1: 29.4
N#CC(O)(O)Cc1ccc(N)cc1: 23.8
N#CCC(O)(O)c1ccc(N)cc1: 0.0